Computed bond strengths (gas phase, 298.15 K, from a machine-learned potential, ±0.02 eV)

CS(=O)(=O)c1cccnc1N

bond: radicals formed; bond dissociation enthalpy (eV)
- C-S: [CH3] (methyl radical) + Nc1ncccc1[S](=O)=O; 3.166
- C-S: C[S](=O)=O + Nc1[c]cccn1; 3.738
- C-N: CS(=O)(=O)c1[c]nccc1 + [NH2] (amino radical); 4.800
- C-H: [CH2]S(=O)(=O)c1cccnc1N + [H] (hydrogen atom); 4.528
- C-H: CS(=O)(=O)c1[c]ccnc1N + [H] (hydrogen atom); 4.961
- C-H: CS(=O)(=O)c1c[c]cnc1N + [H] (hydrogen atom); 4.994
- C-H: CS(=O)(=O)c1cc[c]nc1N + [H] (hydrogen atom); 4.664
- N-H: CS(=O)(=O)c1cccnc1[NH] + [H] (hydrogen atom); 4.551

CS(=O)(=O)c1cccnc1O

- C-S: [CH3] (methyl radical) + O=[S](=O)c1cccnc1O; 3.183
- C-S: C[S](=O)=O + Oc1[c]cccn1; 3.605
- C-O: CS(=O)(=O)c1[c]nccc1 + [OH] (hydroxyl radical); 5.020
- C-H: [CH2]S(=O)(=O)c1cccnc1O + [H] (hydrogen atom); 4.527
- C-H: CS(=O)(=O)c1[c]ccnc1O + [H] (hydrogen atom); 4.937
- C-H: CS(=O)(=O)c1c[c]cnc1O + [H] (hydrogen atom); 4.996
- C-H: CS(=O)(=O)c1cc[c]nc1O + [H] (hydrogen atom); 4.661
- O-H: CS(=O)(=O)c1cccnc1[O] + [H] (hydrogen atom); 4.282

CS(=O)(=O)c1cccnc1P(=O)(O)O

- C-S: [CH3] (methyl radical) + O=[S](=O)c1cccnc1P(=O)(O)O; 3.331
- C-S: C[S](=O)=O + O=P(O)(O)c1[c]cccn1; 3.774
- C-P: CS(=O)(=O)c1[c]nccc1 + O=[P](O)O; 4.440
- O-P: CS(=O)(=O)c1cccnc1[P](=O)O + [OH] (hydroxyl radical); 5.409
- C-H: [CH2]S(=O)(=O)c1cccnc1P(=O)(O)O + [H] (hydrogen atom); 4.528
- C-H: CS(=O)(=O)c1[c]ccnc1P(=O)(O)O + [H] (hydrogen atom); 4.981
- C-H: CS(=O)(=O)c1c[c]cnc1P(=O)(O)O + [H] (hydrogen atom); 4.966
- C-H: CS(=O)(=O)c1cc[c]nc1P(=O)(O)O + [H] (hydrogen atom); 4.747
- O-H: CS(=O)(=O)c1cccnc1P([O])(=O)O + [H] (hydrogen atom); 5.259